Enthalpies of homolysis, calculated (gas phase, 298.15 K, some bonds left out, machine-learned potential, ±0.5 kcal/mol)

NNc1n[nH]c2c(F)cncc12:

bond: radicals formed; enthalpy of homolysis (kcal/mol)
- N-N: amino radical, [NH2] + [NH]c1n[nH]c2c(F)cncc12; 53.3
- N-H: N[N]c1n[nH]c2c(F)cncc12 + hydrogen atom, [H]; 73.8
- N-H: [NH]Nc1n[nH]c2c(F)cncc12 + hydrogen atom, [H]; 81.7
- N-H: NNC1=N[N]c2c(F)cncc21 + hydrogen atom, [H]; 89.3
- C-N: [NH]N + Fc1cncc2[c]n[nH]c12; 91.1
- C-H: NNc1n[nH]c2c(F)cn[c]c12 + hydrogen atom, [H]; 107.2
- C-H: NNc1n[nH]c2c(F)[c]ncc12 + hydrogen atom, [H]; 109.1
- C-F: NNc1n[nH]c2[c]cncc12 + fluorine atom, [F]; 124.5

NNc1nc(Cl)co1:

- N-N: amino radical, [NH2] + [NH]c1nc(Cl)co1; 51.5
- N-H: N[N]c1nc(Cl)co1 + hydrogen atom, [H]; 74.7
- N-H: [NH]Nc1nc(Cl)co1 + hydrogen atom, [H]; 83.8
- C-N: [NH]N + Clc1co[c]n1; 96.2
- C-Cl: NNc1n[c]co1 + chlorine atom, [Cl]; 100.5
- C-H: NNc1nc(Cl)[c]o1 + hydrogen atom, [H]; 123.6

NNc1nc2c(c(B(O)O)n1)SCC(F)(F)C2:

- N-N: amino radical, [NH2] + [NH]c1nc2c(c(B(O)O)n1)SCC(F)(F)C2; 65.0
- N-H: N[N]c1nc2c(c(B(O)O)n1)SCC(F)(F)C2 + hydrogen atom, [H]; 78.1
- N-H: [NH]Nc1nc2c(c(B(O)O)n1)SCC(F)(F)C2 + hydrogen atom, [H]; 81.5
- C-H: NNc1nc2c(c(B(O)O)n1)SCC(F)(F)[CH]2 + hydrogen atom, [H]; 87.9
- C-H: NNc1nc2c(c(B(O)O)n1)S[CH]C(F)(F)C2 + hydrogen atom, [H]; 91.1
- C-N: [NH]N + OB(O)c1n[c]nc2c1SCC(F)(F)C2; 91.2
- C-B: NNc1n[c]c2c(n1)CC(F)(F)CS2 + O[B]O; 112.0
- O-H: NNc1nc2c(c(B([O])O)n1)SCC(F)(F)C2 + hydrogen atom, [H]; 113.7
- C-F: NNc1nc2c(c(B(O)O)n1)SC[C](F)C2 + fluorine atom, [F]; 119.5
- B-O: NNc1nc([B]O)c2c(n1)CC(F)(F)CS2 + hydroxyl radical, [OH]; 151.2

NNc1nc[nH]c1N:

- N-N: amino radical, [NH2] + [NH]c1nc[nH]c1N; 45.1
- N-H: N[N]c1nc[nH]c1N + hydrogen atom, [H]; 70.2
- N-H: NNC1=C(N)[N]C=N1 + hydrogen atom, [H]; 71.1
- N-H: [NH]c1[nH]cnc1NN + hydrogen atom, [H]; 74.8
- N-H: [NH]Nc1nc[nH]c1N + hydrogen atom, [H]; 78.1
- C-N: [NH]N + Nc1[c]nc[nH]1; 88.7
- C-N: NNc1[c][nH]cn1 + amino radical, [NH2]; 100.3
- C-H: NNc1n[c][nH]c1N + hydrogen atom, [H]; 115.2

NNc1nc[nH]c1NC(=O)C(N)(c1[nH]nnc1Cl)S(N)(=O)=O:

- C-S: NNc1nc[nH]c1NC(=O)[C](N)c1[nH]nnc1Cl + N[S](=O)=O; 47.7
- N-N: amino radical, [NH2] + [NH]c1nc[nH]c1NC(=O)C(N)(c1[nH]nnc1Cl)S(N)(=O)=O; 48.0
- C-C: NNc1nc[nH]c1N[C]=O + N[C](c1[nH]nnc1Cl)S(N)(=O)=O; 71.8
- C-N: NNc1nc[nH]c1NC(=O)[C](c1[nH]nnc1Cl)S(N)(=O)=O + amino radical, [NH2]; 76.3
- N-H: NNc1nc[nH]c1[N]C(=O)C(N)(c1[nH]nnc1Cl)S(N)(=O)=O + hydrogen atom, [H]; 76.4
- N-H: NNC1=C(NC(=O)C(N)(c2[nH]nnc2Cl)S(N)(=O)=O)[N]C=N1 + hydrogen atom, [H]; 77.2
- N-H: N[N]c1nc[nH]c1NC(=O)C(N)(c1[nH]nnc1Cl)S(N)(=O)=O + hydrogen atom, [H]; 77.5
- N-H: [NH]Nc1nc[nH]c1NC(=O)C(N)(c1[nH]nnc1Cl)S(N)(=O)=O + hydrogen atom, [H]; 78.0
- C-N: [NH]c1[nH]cnc1NN + NC([C]=O)(c1[nH]nnc1Cl)S(N)(=O)=O; 80.4
- C-N: [NH]N + NC(C(=O)Nc1[c]nc[nH]1)(c1[nH]nnc1Cl)S(N)(=O)=O; 92.1
- C-C: NNc1nc[nH]c1NC(=O)[C](N)S(N)(=O)=O + Clc1[c][nH]nn1; 95.9
- N-H: [NH]S(=O)(=O)C(N)(C(=O)Nc1[nH]cnc1NN)c1[nH]nnc1Cl + hydrogen atom, [H]; 100.1
- C-Cl: NNc1nc[nH]c1NC(=O)C(N)(c1[c]nn[nH]1)S(N)(=O)=O + chlorine atom, [Cl]; 101.0
- N-H: [NH]C(C(=O)Nc1[nH]cnc1NN)(c1[nH]nnc1Cl)S(N)(=O)=O + hydrogen atom, [H]; 104.6
- N-H: NNc1nc[nH]c1NC(=O)C(N)(C1=C(Cl)N=N[N]1)S(N)(=O)=O + hydrogen atom, [H]; 105.5
- C-H: NNc1n[c][nH]c1NC(=O)C(N)(c1[nH]nnc1Cl)S(N)(=O)=O + hydrogen atom, [H]; 117.9
- C-N: NNc1[c][nH]cn1 + [NH]C(=O)C(N)(c1[nH]nnc1Cl)S(N)(=O)=O; 117.9

NNc1ncc(S)c(CCBr)n1:

- N-N: amino radical, [NH2] + [NH]c1ncc(S)c(CCBr)n1; 65.8
- C-Br: [CH2]Cc1nc(NN)ncc1S + bromine atom, [Br]; 71.9
- S-H: NNc1ncc([S])c(CCBr)n1 + hydrogen atom, [H]; 77.6
- N-H: N[N]c1ncc(S)c(CCBr)n1 + hydrogen atom, [H]; 79.1
- C-C: [CH2]c1nc(NN)ncc1S + [CH2]Br; 80.8
- N-H: [NH]Nc1ncc(S)c(CCBr)n1 + hydrogen atom, [H]; 81.3
- C-H: NNc1ncc(S)c([CH]CBr)n1 + hydrogen atom, [H]; 88.7
- C-S: NNc1nc[c]c(CCBr)n1 + sulfanyl radical, [SH]; 90.9
- C-N: [NH]N + Sc1cn[c]nc1CCBr; 91.8
- C-C: NNc1n[c]c(S)cn1 + [CH2]CBr; 99.2
- C-H: NNc1ncc(S)c(C[CH]Br)n1 + hydrogen atom, [H]; 99.9
- C-H: NNc1n[c]c(S)c(CCBr)n1 + hydrogen atom, [H]; 107.9